**Bonds broken and formed (calculated, gas phase, 298.15 K, bond dissociation enthalpies in kJ/mol, from a machine-learned potential, ±2 kJ/mol)**

Cc1ccc(CC(=O)N=CCC(=O)O)cc1 + [H][H] → C + O=C(O)CC=NC(=O)Cc1ccccc1: ΔH -41.5 kJ/mol
  broken: C-C in Cc1ccc(CC(=O)N=CCC(=O)O)cc1 433.5, H-H in [H][H] 435.4
  formed: C-H in C 438.0, C-H in O=C(O)CC=NC(=O)Cc1ccccc1 472.4

N#CC=NC(=O)CCC#N + S → N#CCS + CC(=O)N=CC#N: ΔH 27.4 kJ/mol
  broken: C-C in N#CC=NC(=O)CCC#N 320.7, S-H in S 380.5
  formed: C-S in N#CCS 269.4, C-H in CC(=O)N=CC#N 404.4

N#CC=NC(=O)CCCO + ClCl → Cl + N#CC=NC(=O)CC(Cl)CO: ΔH -120.3 kJ/mol
  broken: H-C in N#CC=NC(=O)CCCO 419.8, Cl-Cl in ClCl 242.0
  formed: H-Cl in Cl 431.1, C-Cl in N#CC=NC(=O)CC(Cl)CO 351.0

N#Cc1ccc(C=NC(=O)CCN)cc1 + C → Cc1ccc(C#N)cc1 + C=NC(=O)CCN: ΔH 41.9 kJ/mol
  broken: C-C in N#Cc1ccc(C=NC(=O)CCN)cc1 450.1, C-H in C 438.0
  formed: C-C in Cc1ccc(C#N)cc1 435.8, C-H in C=NC(=O)CCN 410.4